Tautomers, calculated (gas phase, 298.15 K, ±0.3 to 0.7 kcal/mol)

tautomer A: tautomer B | ΔH (A to B) (kcal/mol) | ΔG (A to B) (kcal/mol)
OC=CNCBr: O=CCNCBr | -6.7 | -6.2
CC(C)(C)CNC=C(O)O: CC(C)(C)CNCC(=O)O | -21.8 | -21.4
OC(O)=CC1CSCS1: O=C(O)CC1CSCS1 | -23.2 | -23.8
CC(N)=CCC#N: CC(=N)CCC#N | -3.1 | -3.3
C=C(N)CCC#N: CC(=N)CCC#N | -5.2 | -5.5
C=CC(=CO)c1ccc(Cl)cc1: C=CC(C=O)c1ccc(Cl)cc1 | 0.1 | -0.4
[O-][N+](O)=C1CCCC(c2ccccc2)N1: O=[N+]([O-])C1CCCC(c2ccccc2)N1 | -10.0 | -9.5
C#CC1CCN(C(=C)O)CC1: C#CC1CCN(C(C)=O)CC1 | -24.0 | -24.2
C=C(O)NCCCCC1CC1: CC(=O)NCCCCC1CC1 | -25.7 | -25.6
CC(O)=NCCCCC1CC1: CC(=O)NCCCCC1CC1 | -13.9 | -13.7